Geometry of CC(C)C[C@@H](C)[C@@H]1CCNC[C@H]1[C@@H](OCO)OC(F)(F)F, C14H26F3NO3 (calculated, gas phase, Å, at the energy minimum)

Rotational constants (GHz): 0.366, 0.224, 0.189

47
CC(C)C[C@@H](C)[C@@H]1CCNC[C@H]1[C@@H](OCO)OC(F)(F)F
C 3.4971 -1.3092 2.2816
C 2.4300 -0.8690 1.2860
C 2.6381 -1.5583 -0.0576
C 1.0430 -1.1499 1.8624
C -0.1576 -0.7702 0.9881
C -1.4424 -1.1164 1.7369
C -0.0982 0.6956 0.5209
C -0.0861 1.6895 1.6859
C 0.0358 3.1212 1.1957
N -1.0768 3.4151 0.3020
C -1.0328 2.5628 -0.8742
C -1.2123 1.1004 -0.4598
C -1.2753 0.2672 -1.7283
O -0.0064 0.0395 -2.2091
C 0.0487 -0.6538 -3.4469
O 0.2140 -2.0213 -3.2770
O -1.9002 -1.0402 -1.4878
C -3.1839 -1.1477 -1.8465
F -3.6183 -2.3443 -1.4932
F -3.3582 -1.0204 -3.1722
F -3.9647 -0.2267 -1.2740
H 4.4977 -1.0852 1.9112
H 3.4368 -2.3860 2.4516
H 3.3715 -0.8112 3.2436
H 2.5379 0.2106 1.1397
H 2.5000 -2.6371 0.0474
H 3.6507 -1.3880 -0.4249
H 1.9402 -1.2061 -0.8159
H 0.9751 -2.2237 2.0703
H 0.9556 -0.6545 2.8345
H -0.1162 -1.3937 0.0938
H -1.5160 -0.5626 2.6736
H -2.3352 -0.9077 1.1499
H -1.4533 -2.1783 1.9841
H 0.8412 0.8234 -0.0255
H 0.7487 1.4677 2.3520
H -1.0068 1.6002 2.2661
H 0.0005 3.8151 2.0350
H 1.0088 3.2471 0.6945
H -1.0479 4.3850 0.0190
H -1.8412 2.8579 -1.5459
H -0.0835 2.6549 -1.4248
H -2.1854 1.0214 0.0284
H -1.8952 0.7617 -2.4841
H 0.9351 -0.2965 -3.9603
H -0.8509 -0.4179 -4.0234
H -0.5617 -2.3600 -2.8227